## Calculated tautomeric equilibria (gas phase, 298.15 K, ±0.016 eV)

tautomer A	tautomer B	ΔH (A to B) (eV)	ΔG (A to B) (eV)
CC(=O)OOCC#N	C=C(O)OOCC#N	1.129	1.147